## Enthalpies of isomers, computed (gas phase, 298.15 K)

### C8H11ClO2 (±0.2 kcal/mol)

isomer                      relative enthalpy (kcal/mol)
C=C[C@@H](OC/C=C/Cl)C(C)=O  0.0
C=C[C@@H](OC/C=C\Cl)C(C)=O  0.0

### C12H16O (±0.2 kcal/mol)

isomer                      relative enthalpy (kcal/mol)
C=C(C)/C=C/C=C/C=C\CC(C)=O  0.8
C=C(C)/C=C/C=C/C=C/CC(C)=O  0.0
C=C(C)/C=C/C=C\C=C/CC(C)=O  2.1
C=C(C)/C=C/C=C\C=C\CC(C)=O  1.5

### C12H16S (±0.2 kcal/mol)

isomer                  relative enthalpy (kcal/mol)
CC(C)c1cccc(/C=C\CS)c1  1.6
CC(C)c1cccc(/C=C/CS)c1  0.0

### C11H10ClF3O2 (±0.7 kcal/mol)

isomer                                relative enthalpy (kcal/mol)
O=C(CCl)C[C@@H](O)c1ccc(C(F)(F)F)cc1  10.1
O=C(Cc1ccc(Cl)cc1)C[C@@H](O)C(F)(F)F  7.0
COC(=O)C[C@@H](Cl)c1ccc(C(F)(F)F)cc1  0.0
O=CC[C@@H](COC(F)(F)F)c1ccc(Cl)cc1    14.0
COC(=O)[C@@H](Cl)Cc1ccc(C(F)(F)F)cc1  2.0